Conformers (computed, gas phase, atoms numbered as in the SMILES, hydrogens last, ±0.004 eV)

FC(F)(F)c1nncc2c1C[C@H](NCc1ccccc1)CN2

| conformer | shape | energy above the lowest (eV) |
| --- | --- | --- |
| 1 | F1-C2-C5-N6 -7°; C11-C12-N13-C14 161°; C12-N13-C14-C15 86°; N13-C14-C15-C16 -140° | 0.000 |
| 2 | F1-C2-C5-N6 -129°; C11-C12-N13-C14 65°; C12-N13-C14-C15 55°; N13-C14-C15-C16 72° | 0.001 |
| 3 | F1-C2-C5-N6 128°; C11-C12-N13-C14 174°; C12-N13-C14-C15 -66°; N13-C14-C15-C16 -49° | 0.002 |
| 4 | F1-C2-C5-N6 112°; C11-C12-N13-C14 162°; C12-N13-C14-C15 -59°; N13-C14-C15-C16 -76° | 0.010 |
| 5 | F1-C2-C5-N6 112°; C11-C12-N13-C14 69°; C12-N13-C14-C15 -85°; N13-C14-C15-C16 133° | 0.036 |

FCc1ccc(Oc2ccccc2)cc1

| conformer | shape | energy above the lowest (eV) |
| --- | --- | --- |
| 1 | F1-C2-C3-C4 -167°; C5-C6-O7-C8 -40°; C6-O7-C8-C9 -42° | 0.000 |
| 2 | F1-C2-C3-C4 1°; C5-C6-O7-C8 -39°; C6-O7-C8-C9 -42° | 0.001 |
| 3 | F1-C2-C3-C4 -2°; C5-C6-O7-C8 -1°; C6-O7-C8-C9 -90° | 0.007 |

COc1cccc2cc(C3CC3)[nH]c12

| conformer | shape | energy above the lowest (eV) |
| --- | --- | --- |
| 1 | C1-O2-C3-C4 -1°; C8-C9-C10-C11 -26° | 0.000 |
| 2 | C1-O2-C3-C4 0°; C8-C9-C10-C11 -144° | 0.020 |
| 3 | C1-O2-C3-C4 0°; C8-C9-C10-C11 34° | 0.031 |

O=C(Oc1nnns1)c1ccncn1

| conformer | shape | energy above the lowest (eV) |
| --- | --- | --- |
| 1 | O1-C2-O3-C4 0°; C2-O3-C4-N5 180°; O1-C2-C9-C10 0° | 0.000 |
| 2 | O1-C2-O3-C4 0°; C2-O3-C4-N5 180°; O1-C2-C9-C10 180° | 0.016 |
| 3 | O1-C2-O3-C4 -5°; C2-O3-C4-N5 -81°; O1-C2-C9-C10 7° | 0.160 |

CS[C@]12CCCCC[C@H]1[C@@H](C(N)=O)CN2

| conformer | shape | energy above the lowest (eV) |
| --- | --- | --- |
| 1 | C1-S2-C3-C4 -50°; C9-C10-C11-N12 77°; C10-C11-N12-H31 179°; hydrogen bond N12-H···N15 2.10 Å | 0.000 |
| 2 | C1-S2-C3-C4 -56°; C9-C10-C11-N12 -115°; C10-C11-N12-H31 -180°; hydrogen bond N15-H···O13 2.29 Å | 0.039 |
| 3 | C1-S2-C3-C4 -44°; C9-C10-C11-N12 88°; C10-C11-N12-H31 -176°; hydrogen bond N12-H···N15 2.12 Å | 0.219 |
| 4 | C1-S2-C3-C4 -51°; C9-C10-C11-N12 -91°; C10-C11-N12-H31 -7° | 0.239 |
| 5 | C1-S2-C3-C4 -70°; C9-C10-C11-N12 -81°; C10-C11-N12-H31 -14° | 0.249 |

CS[C@]12CCCCC[C@@H]1[C@H](C(N)=O)CN2

| conformer | shape | energy above the lowest (eV) |
| --- | --- | --- |
| 1 | C1-S2-C3-C4 -74°; C9-C10-C11-N12 -80°; C10-C11-N12-H31 19° | 0.000 |
| 2 | C1-S2-C3-C4 -76°; C9-C10-C11-N12 -81°; C10-C11-N12-H31 170° | 0.058 |
| 3 | C1-S2-C3-C4 -66°; C9-C10-C11-N12 -83°; C10-C11-N12-H31 18° | 0.072 |
| 4 | C1-S2-C3-C4 -54°; C9-C10-C11-N12 99°; C10-C11-N12-H31 -3° | 0.100 |